## Computed effects of one substituent (gas phase, 298.15 K, ±2 kJ/mol)

### Bond dissociation enthalpy

substituent: molecule, product, bond dissociation enthalpy (kJ/mol)
- 4-methylphenyl: C=CC(OC(=O)Cc1ccc(C)cc1)C1CCC1, C=CC(OC(=O)[CH]c1ccc(C)cc1)C1CCC1 + [H], 360
- phenoxy: C=CC(OC(=O)COc1ccccc1)C1CCC1, C=CC(OC(=O)[CH]Oc1ccccc1)C1CCC1 + [H], 381
- acetyl: C=CC(OC(=O)CC(C)=O)C1CCC1, C=CC(OC(=O)[CH]C(C)=O)C1CCC1 + [H], 390
- ethyl: C=CC(OC(=O)CCC)C1CCC1, C=CC(OC(=O)[CH]CC)C1CCC1 + [H], 395
- benzyl: C=CC(OC(=O)CCc1ccccc1)C1CCC1, C=CC(OC(=O)[CH]Cc1ccccc1)C1CCC1 + [H], 399
- cyanomethyl: C=CC(OC(=O)CCC#N)C1CCC1, C=CC(OC(=O)[CH]CC#N)C1CCC1 + [H], 402
- H: C=CC(OC(C)=O)C1CCC1, [CH2]C(=O)OC(C=C)C1CCC1 + [H], 414
- nitro: C=CC(OC(=O)C[N+](=O)[O-])C1CCC1, C=CC(OC(=O)[CH][N+](=O)[O-])C1CCC1 + [H], 416

- methyl: Cc1cccc(CC[N+](=O)[O-])c1, Cc1[c]ccc(CC[N+](=O)[O-])c1 + [H], 472
- hydroxymethyl: O=[N+]([O-])CCc1cccc(CO)c1, O=[N+]([O-])CCc1cc[c]c(CO)c1 + [H], 473
- methylthio: CSc1cccc(CC[N+](=O)[O-])c1, CSc1[c]ccc(CC[N+](=O)[O-])c1 + [H], 473
- H: O=[N+]([O-])CCc1ccccc1, O=[N+]([O-])CCc1cc[c]cc1 + [H], 473
- cyclopropyl: O=[N+]([O-])CCc1cccc(C2CC2)c1, O=[N+]([O-])CCc1cc[c]c(C2CC2)c1 + [H], 473
- formyl: O=Cc1cccc(CC[N+](=O)[O-])c1, O=Cc1[c]ccc(CC[N+](=O)[O-])c1 + [H], 476
- methoxycarbonyl: COC(=O)c1cccc(CC[N+](=O)[O-])c1, COC(=O)c1[c]ccc(CC[N+](=O)[O-])c1 + [H], 477
- carboxy: O=C(O)c1cccc(CC[N+](=O)[O-])c1, O=C(O)c1[c]ccc(CC[N+](=O)[O-])c1 + [H], 478
- bromo: O=[N+]([O-])CCc1cccc(Br)c1, O=[N+]([O-])CCc1cc[c]c(Br)c1 + [H], 479
- chloro: O=[N+]([O-])CCc1cccc(Cl)c1, O=[N+]([O-])CCc1cc[c]c(Cl)c1 + [H], 480
- acetoxy: CC(=O)Oc1cccc(CC[N+](=O)[O-])c1, CC(=O)Oc1[c]ccc(CC[N+](=O)[O-])c1 + [H], 481
- fluoro: O=[N+]([O-])CCc1cccc(F)c1, O=[N+]([O-])CCc1cc[c]c(F)c1 + [H], 484

### Deprotonation enthalpy

substituent: molecule, product, deprotonation enthalpy (kJ/mol)
- nitro: CN(C[N+](=O)[O-])C(=O)CC(C)(C)C, CN([CH-][N+](=O)[O-])C(=O)CC(C)(C)C, 1439
- formyl: CN(CC=O)C(=O)CC(C)(C)C, CN([CH-]C=O)C(=O)CC(C)(C)C, 1452
- acetyl: CC(=O)CN(C)C(=O)CC(C)(C)C, CC(=O)[CH-]N(C)C(=O)CC(C)(C)C, 1466
- carboxy: CN(CC(=O)O)C(=O)CC(C)(C)C, CN([CH-]C(=O)O)C(=O)CC(C)(C)C, 1476
- methoxycarbonyl: COC(=O)CN(C)C(=O)CC(C)(C)C, COC(=O)[CH-]N(C)C(=O)CC(C)(C)C, 1489
- cyano: CN(CC#N)C(=O)CC(C)(C)C, CN([CH-]C#N)C(=O)CC(C)(C)C, 1490
- methylsulfonyl: CN(CS(C)(=O)=O)C(=O)CC(C)(C)C, CN([CH-]S(C)(=O)=O)C(=O)CC(C)(C)C, 1490
- carbamoyl: CN(CC(N)=O)C(=O)CC(C)(C)C, CN([CH-]C(N)=O)C(=O)CC(C)(C)C, 1509